Effects of one substituent, computed (gas phase, 298.15 K, ±2 kJ/mol)

Bond dissociation enthalpy:

substituent	molecule	product	bond dissociation enthalpy (kJ/mol)
bromo	CSCC(C)CBr	[CH2]SC + C[CH]CBr	325
tert-butyl	CSCC(C)CC(C)(C)C	[CH2]SC + C[CH]CC(C)(C)C	330
methylthio	CSCC(C)CSC	[CH2]SC + C[CH]CSC	333
aminomethyl	CSCC(C)CCN	[CH2]SC + C[CH]CCN	334
methyl	CCC(C)CSC	C[CH]CC + [CH2]SC	335
ethyl	CCCC(C)CSC	C[CH]CCC + [CH2]SC	335
cyclopropyl	CSCC(C)CC1CC1	[CH2]SC + C[CH]CC1CC1	337
vinyl	C=CCC(C)CSC	C=CC[CH]C + [CH2]SC	339
hydroxymethyl	CSCC(C)CCO	[CH2]SC + C[CH]CCO	339
amino	CSCC(C)CN	[CH2]SC + C[CH]CN	339
nitro	CSCC(C)C[N+](=O)[O-]	[CH2]SC + C[CH]C[N+](=O)[O-]	339
fluoro	CSCC(C)CF	[CH2]SC + C[CH]CF	340
formyl	CSCC(C)CC=O	[CH2]SC + C[CH]CC=O	340
acetoxy	CSCC(C)COC(C)=O	[CH2]SC + C[CH]COC(C)=O	340
methoxycarbonyl	COC(=O)CC(C)CSC	C[CH]CC(=O)OC + [CH2]SC	341
carboxy	CSCC(C)CC(=O)O	[CH2]SC + C[CH]CC(=O)O	341
methoxy	COCC(C)CSC	C[CH]COC + [CH2]SC	342
ethynyl	C#CCC(C)CSC	C#CC[CH]C + [CH2]SC	343
acetamido	CSCC(C)CNC(C)=O	[CH2]SC + C[CH]CNC(C)=O	343
acetyl	CSCC(C)CC(C)=O	[CH2]SC + C[CH]CC(C)=O	345

substituent	molecule	product	bond dissociation enthalpy (kJ/mol)
methylsulfonyl	CC(=O)NCC(=N)OCS(C)(=O)=O	CC(=O)NCC(=[N])OCS(C)(=O)=O + [H]	416
propargyl	C#CCCOC(=N)CNC(C)=O	C#CCCOC(=[N])CNC(C)=O + [H]	416
dimethylphosphino	CC(=O)NCC(=N)OCP(C)C	CC(=O)NCC(=[N])OCP(C)C + [H]	417
H	COC(=N)CNC(C)=O	COC(=[N])CNC(C)=O + [H]	417
4-chlorophenyl	CC(=O)NCC(=N)OCc1ccc(Cl)cc1	CC(=O)NCC(=[N])OCc1ccc(Cl)cc1 + [H]	417
oxiranyl	CC(=O)NCC(=N)OCC1CO1	CC(=O)NCC(=[N])OCC1CO1 + [H]	419

Loss of water:

substituent	molecule	product	reaction enthalpy (kJ/mol)
2-furyl	CC(=O)OCC(CO)c1ccco1	C=C(COC(C)=O)c1ccco1 + O	30
isopropyl	CC(=O)OCC(CO)C(C)C	C=C(COC(C)=O)C(C)C + O	41
methyl	CC(=O)OCC(C)CO	C=C(C)COC(C)=O + O	44
cyano	CC(=O)OCC(C#N)CO	C=C(C#N)COC(C)=O + O	47
H	CC(=O)OCCCO	C=CCOC(C)=O + O	53
bromo	CC(=O)OCC(Br)CO	C=C(Br)COC(C)=O + O	57